**Computed bonds broken and formed (isolated molecules, 298.15 K, bond dissociation enthalpies in kJ/mol, ±2 kJ/mol)**

ON=CC1CCNO1 + ClCl (chlorine) -> ON=CCl + ClC1CCNO1; broken C-C in ON=CC1CCNO1 390.9, Cl-Cl in ClCl (chlorine) 242.0; formed C-Cl in ON=CCl 375.8, C-Cl in ClC1CCNO1 355.8; ΔH 632.9 - 731.6 = -98.7 kJ/mol